Geometry and vibrations of C#CC[C@H](C)OC(=O)CCCl, C8H11ClO2, computed (isolated molecules, Å, at the energy minimum)

Vibrational wavenumbers, cm⁻¹: 18, 40, 60, 98, 102, 157, 177, 234, 260, 290, 338, 351, 403, 410, 465, 535, 623, 644, 659, 692, 707, 860, 882, 905, 938, 965, 980, 1006, 1066, 1099, 1130, 1172, 1177, 1234, 1263, 1267, 1321, 1334, 1376, 1393, 1413, 1428, 1470, 1479, 1485, 1499, 1507, 1793, 2179, 3051, 3053, 3056, 3096, 3106, 3110, 3134, 3138, 3144, 3174, 3465
Zero-point energy: 463 kJ/mol
Entropy at 298.15 K (vibrations below 60 cm^-1 counted as 60): 467.4 J/(mol K)
Rotational constants (GHz): 1.624, 0.469, 0.414

22
C#CC[C@H](C)OC(=O)CCCl
C 0.6159 -3.1509 2.7180
C 0.3469 -2.4436 1.7803
C 0.0169 -1.5577 0.6681
C -0.2935 -0.1408 1.1472
C -1.5152 -0.0645 2.0287
O -0.5818 0.6680 -0.0163
C 0.4782 1.1175 -0.7004
O 1.6250 0.9152 -0.3929
C 0.0630 1.9228 -1.9069
C 0.8820 1.5264 -3.1150
Cl 0.5148 -0.1582 -3.5881
H 0.8590 -3.7850 3.5336
H -0.8503 -1.9432 0.1292
H 0.8537 -1.5206 -0.0287
H 0.5836 0.2732 1.6410
H -2.3892 -0.4316 1.4921
H -1.3655 -0.6790 2.9138
H -1.6997 0.9619 2.3378
H 0.2599 2.9733 -1.6815
H -1.0003 1.8019 -2.0937
H 0.6532 2.1502 -3.9724
H 1.9434 1.5648 -2.8938